## Isomers, calculated (isolated molecules, 298.15 K)

### C10H12ClN (±2 kJ/mol)

| isomer | enthalpy above the lowest of these (kJ/mol) |
| --- | --- |
| Clc1cccc(NCC2CC2)c1 | 0.0 |
| C=C[C@@H]1CC[C@H](C=C)[C@]1(Cl)C#N | 46.3 |

### C17H20FNO2 (±4 kJ/mol)

| isomer | enthalpy above the lowest of these (kJ/mol) |
| --- | --- |
| CCc1cnc(C(C)(C)CF)c2cc(OC=O)cc(C)c12 | 0.0 |
| CCCc1ccnc(CCc2c(F)cc(O)cc2OC)c1 | 24.7 |
| C#C[C@@H](F)[C@H](COC(=O)C1CCCCC1)c1ccccn1 | 139.1 |

### C20H26N4 (±1.4 kJ/mol)

| isomer | enthalpy above the lowest of these (kJ/mol) |
| --- | --- |
| CC(C)(C)[C@@H]1CNC[C@H]1Cc1cccc(/N=C/c2cccnn2)c1 | 0.0 |
| CC(C)(C)[C@@H]1CNC[C@H]1Cc1cccc(/N=C\c2cccnn2)c1 | 10.8 |
| CC(C)(C)[C@@H]1CNC[C@@H]1Cc1cccc(/N=C/c2cccnn2)c1 | 18.8 |
| CC(C)(C)[C@@H]1CNC[C@@H]1Cc1cccc(/N=C\c2cccnn2)c1 | 38.4 |

### C16H22N4OS (±4 kJ/mol)

| isomer | enthalpy above the lowest of these (kJ/mol) |
| --- | --- |
| O=C(Nc1cnccn1)N[C@@H]1C[C@@H]2CC[C@@]23CCCS[C@@H]3C1 | 0.0 |
| CCn1cnnc1[C@@H](O)C1(CSc2ccncc2)CCCC1 | 80.1 |
| C=C[C@@H]1CCSC[C@H]1NC[C@@H]1N[C@H]1C(=O)Nc1ccccn1 | 133.7 |
| N[C@@H]1CCS[C@@H]2CCCN(/C=C/c3cccc(/C=N/O)n3)[C@@H]12 | 212.8 |
| C#C[C@@]12[C@@H](CN[C@H]1SCc1ccncn1)COCN2C(C)C | 297.1 |
| C(#C[C@@H]1C[C@@H]2SCOC[C@@H]2C[C@@H]2CNCN[C@@H]21)c1cc[nH]n1 | 303.5 |

### C10H14N2Si (±2 kJ/mol)

| isomer | enthalpy above the lowest of these (kJ/mol) |
| --- | --- |
| C[Si](C)(C)c1cccnc1CC#N | 0.0 |
| C[Si](C)(C)c1ncccc1CC#N | 15.2 |
| CC#Cc1nccc([Si](C)(C)C)n1 | 143.5 |
| CN(C)C[SiH2]c1ccc(C#N)cc1 | 152.3 |

### C10H19NO (±0.9 kJ/mol)

| isomer | enthalpy above the lowest of these (kJ/mol) |
| --- | --- |
| C1C[C@@H]2CCOCC[C@@H]2CCN1 | 0.0 |
| C1C[C@@H]2CCOCC[C@H]2CCN1 | 1.6 |